Calculated reaction energies (gas phase, 298.15 K, machine-learned potential, ±0.5 kcal/mol):

| reaction | ΔH (kcal/mol) | ΔG (kcal/mol) | log10 K |
| --- | --- | --- | --- |
| C#CCOCC + hydrogen ([H][H]) -> C=CCOCC | -42.1 | -33.2 | 24.3 |
| C#CCOCC + methane (C) -> propyne (C#CC) + CCOC | 1.6 | 0.5 | -0.4 |
| C#CCOCC + chlorine (ClCl) -> C#CCOCCCl + hydrogen chloride (Cl) | -27.3 | -27.1 | 19.8 |
| C#CCOCC + chlorine (ClCl) -> C#CCOC(C)Cl + hydrogen chloride (Cl) | -34.9 | -33.9 | 24.9 |